Computed reaction thermochemistry (isolated molecules, 298.15 K, ±2 kJ/mol)

reaction	heat of reaction (kJ/mol)	ΔG (kJ/mol)
Cc1scnc1Cl + chlorine, ClCl -> ClCc1scnc1Cl + hydrogen chloride, Cl	-107.4	-103.0
Cc1snnc1CO + chlorine, ClCl -> Cc1snnc1C(O)Cl + hydrogen chloride, Cl	-137.3	-132.9
ClC#Cc1nnsn1 + hydrogen, [H][H] -> ClC=Cc1nnsn1	-223.7	-185.5
ClC#Cn1ncnn1 + hydrogen, [H][H] -> ClC=Cn1ncnn1	-257.6	-219.0